Isomers, calculated (isolated molecules, 298.15 K):

C7H9NO (±0.018 eV)

isomer	ΔH relative to the lowest isomer listed (eV)
c1cc(C2CCC2)on1	2.075
C=C(C)c1cc(C)on1	1.496
COc1cncc(C)c1	0.461
CCc1cncc(O)c1	0.000
C=Cc1cc(CC)on1	1.663

C5H9PS (±0.014 eV)

isomer	ΔH relative to the lowest isomer listed (eV)
CC#C[P@@H]CSC	0.000
C#CC[P@@H]CSC	0.224

C9H20OSSi (±0.01 eV)

isomer	ΔH relative to the lowest isomer listed (eV)
C[Si](C)(C)[C@@H]1C[C@@H](CO)CCS1	0.075
C[Si](C)(C)[C@@H]1C[C@H](CO)CCS1	0.000

C5H6O3S (±0.008 eV)

isomer	ΔH relative to the lowest isomer listed (eV)
O=C[C@@H]1C(=O)OC[C@H]1S	0.000
O=C[C@@H]1C(=O)OC[C@@H]1S	0.076

C6H11NO3 (±0.009 eV)

isomer	ΔH relative to the lowest isomer listed (eV)
NC[C@@H](O)/C=C/CC(=O)O	0.000
NC[C@@H](O)/C=C\CC(=O)O	0.032

C12H14NO4P (±0.012 eV)

isomer	ΔH relative to the lowest isomer listed (eV)
CP(C)[C@@H]1C(=O)OC[C@H]1c1ccc([N+](=O)[O-])cc1	0.000
CP(C)[C@@H]1C(=O)OC[C@@H]1c1ccc([N+](=O)[O-])cc1	0.035

C6H9N3 (±0.008 eV)

isomer	ΔH relative to the lowest isomer listed (eV)
[N-]=[N+]=N/C=C/C1CCC1	0.006
[N-]=[N+]=N/C=C\C1CCC1	0.000

C19H29N3O (±0.04 eV)

isomer	ΔH relative to the lowest isomer listed (eV)
c1cnc(CO[C@@H]2NCC[C@@H]3CCCC[C@]34CCCC[C@@H]24)cn1	0.000
C#C[C@@H]1C[C@@H]2C[C@@H]3CNCC[C@]3(/C=N/O)[C@]2(N)C[C@H](C=C)[C@H]1C	3.140
C=CC[C@@H](C)C(=C)c1cnn(CC(=O)[C@@H]2CCC[C@H](C)[C@H]2C)n1	0.876